A relaxed molecule: computed positions (Å); atoms in no particular order

atom	x (Å)	y (Å)	z (Å)
O1	1.392	3.497	0.219
O2	0.245	2.058	1.884
C3	0.926	-2.572	-0.959
C4	-1.241	-1.357	2.740
C5	1.267	0.980	-0.279
H6	2.145	0.787	0.338
H7	-0.014	-2.637	-1.507
H8	0.318	-0.681	-3.000
H9	-0.840	2.867	-1.348
C10	-0.375	0.057	-2.600
H11	-2.263	-0.962	0.762
C12	0.453	-0.313	-0.389
C13	-0.112	-0.747	0.925
H14	0.788	-2.983	0.040
H15	-1.416	3.567	0.188
C16	0.081	-1.275	3.026
H17	0.655	-1.433	3.920
H18	-1.664	1.822	-0.142
C19	-1.013	2.677	-0.292
H20	1.697	-3.128	-1.482
H21	1.605	1.303	-1.261
H22	-2.025	-1.623	3.425
H23	-1.324	-0.009	-3.124
C24	-1.369	-1.011	1.357
S25	0.526	2.393	0.520
O26	1.392	-1.228	-0.895
O27	0.789	-0.911	1.925
H28	0.043	1.055	-2.753
O29	-0.668	-0.193	-1.234

Bonds of each atom but hydrogen, with their lengths:
O1: S25 1.435
O2: S25 1.432
C3: H7 1.090, H14 1.089, H20 1.085, O26 1.424
C4: C16 1.355, H22 1.075, C24 1.431
C5: H6 1.090, C12 1.532, H21 1.088, S25 1.784
C10: H8 1.089, H23 1.086, H28 1.093, O29 1.419
C12: C5 1.532, C13 1.495, O26 1.405, O29 1.409
C13: C12 1.495, C24 1.355, O27 1.356
C16: C4 1.355, H17 1.074, O27 1.359
C19: H9 1.087, H15 1.089, H18 1.085, S25 1.763
C24: C4 1.431, H11 1.075, C13 1.355
S25: O1 1.435, O2 1.432, C5 1.784, C19 1.763
O26: C3 1.424, C12 1.405
O27: C13 1.356, C16 1.359
O29: C10 1.419, C12 1.409

Double bonds: O1=S25, O2=S25
Aromatic bonds: C4:C16, C4:C24, C13:C24, C13:O27, C16:O27

SMILES: COC(CS(C)(=O)=O)(OC)c1ccco1

Atoms in the order of the SMILES: C10, O29, C12, C5, S25, C19, O1, O2, O26, C3, C13, C24, C4, C16, O27